Geometry, calculated (isolated molecules, Å, at the energy minimum):

**COc1cscc1F, C5H5FOS**

13
C5H5FOS
H 2.335 -1.620 1.332
H 2.290 0.109 0.912
C -1.893 0.653 -1.430
H -2.690 0.705 -2.150
C -1.049 -0.382 -1.202
C -0.243 1.105 0.366
S -1.535 1.959 -0.382
C -0.092 -0.142 -0.172
O 0.798 -1.104 0.142
F -1.078 -1.540 -1.861
H 0.325 1.567 1.153
C 1.690 -0.761 1.187
H 1.143 -0.550 2.107

Rotational constants (GHz): 2.563, 1.572, 0.980

**N#Cc1cccc(C(=O)CF)c1, C9H6FNO**

18
C9H6FNO
H 1.234 0.558 3.123
F 0.298 -0.143 -2.924
H 0.122 1.820 -3.350
C 0.178 0.612 -0.102
C 0.134 1.571 -1.242
C -0.355 -1.489 0.945
H 0.237 -1.710 2.994
C 0.782 0.218 2.203
H -1.332 1.017 -2.706
O 0.351 2.753 -1.080
H 1.166 2.046 1.131
C -0.374 -0.664 -0.180
N -1.419 -3.851 0.812
C 0.752 1.049 1.094
C 0.226 -1.054 2.136
C -0.246 1.092 -2.632
C -0.941 -2.798 0.872
H -0.814 -1.029 -1.095

Rotational constants (GHz): 1.458, 0.670, 0.476

**COC(=O)c1csc(S)n1, C5H5NO2S2**

15
C5H5NO2S2
C -0.014 -0.788 0.134
H 2.522 0.146 2.995
H -0.652 2.066 -2.591
H -0.576 3.287 -1.289
S 2.416 -1.180 3.139
N 0.860 -0.329 1.094
O -0.324 1.395 -0.653
C -0.668 0.121 -0.837
C -0.940 2.306 -1.571
C 1.290 -1.322 1.809
H -0.886 -2.680 -0.541
C -0.243 -2.131 0.125
O -1.427 -0.266 -1.692
H -2.022 2.254 -1.484
S 0.663 -2.880 1.365

Rotational constants (GHz): 2.077, 0.559, 0.442

**Clc1ccc(C[SiH2]c2ccco2)cc1, C11H11ClOSi**

25
C11H11ClOSi
H -0.109 -2.902 -1.216
C 2.667 0.964 -1.953
H 2.874 0.976 0.287
H 0.524 1.927 2.017
C -0.595 -3.022 0.866
C -0.853 -1.035 -0.446
C -1.069 -2.358 1.988
O 0.618 1.849 -1.910
H -2.408 1.396 1.337
H -1.150 -2.880 2.930
C 1.615 1.380 -2.700
H -1.805 -0.502 2.753
C -1.436 -1.022 1.878
C 2.293 1.193 -0.593
H -2.145 1.339 -0.400
Si -0.156 2.190 0.734
C -0.482 -2.370 -0.354
C 1.042 1.734 -0.603
H -0.530 3.616 0.641
H 3.587 0.550 -2.324
Cl -0.132 -4.688 0.992
H 1.432 1.412 -3.758
C -1.688 1.116 0.566
H -0.757 -0.523 -1.395
C -1.339 -0.341 0.664

Rotational constants (GHz): 0.904, 0.313, 0.257